Vibrations of CS[C@@H]1CCCC[C@H]1/C=C\c1n[nH]c2cnc(Cl)cc12, C15H18ClN3S, computed (isolated molecules, harmonic)

Harmonic vibrations (cm^-1): 11, 30, 46, 66, 90, 98, 104, 118, 157, 176, 184, 213, 266, 274, 307, 320, 325, 352, 368, 383, 394, 421, 430, 448, 483, 513, 541, 548, 635, 636, 692, 729, 738, 753, 773, 783, 802, 814, 838, 862, 882, 883, 918, 927, 934, 961, 971, 976, 985, 990, 1056, 1066, 1072, 1095, 1114, 1121, 1131, 1146, 1182, 1214, 1234, 1242, 1263, 1273, 1282, 1299, 1302, 1318, 1328, 1344, 1356, 1361, 1372, 1373, 1386, 1390, 1402, 1452, 1471, 1476, 1480, 1484, 1489, 1492, 1495, 1505, 1528, 1609, 1651, 1695, 2994, 3013, 3018, 3024, 3030, 3041, 3047, 3075, 3078, 3086, 3095, 3128, 3143, 3144, 3171, 3178, 3220, 3692
Zero-point energy: 8.423 eV
Entropy at 298.15 K (vibrations below 60 cm^-1 counted as 60): 587.8 J/(mol K)
Rotational constants (GHz): 0.588, 0.119, 0.106